# Enthalpies of homolysis, computed (isolated molecules, 298.15 K, some bonds left out, machine-learned potential, ±0.02 eV)

## CC(=O)OOCC(N)=O

| bond | radicals formed | enthalpy of homolysis (eV) |
| --- | --- | --- |
| O-O | CC([O])=O + NC(=O)C[O] | 1.601 |
| C-O | CC(=O)O[O] + [CH2]C(N)=O | 3.218 |
| C-O | C[C]=O + NC(=O)CO[O] | 3.521 |
| C-H | [CH2]C(=O)OOCC(N)=O + [H] | 4.297 |
| C-N | CC(=O)OOC[C]=O + [NH2] | 4.502 |
| N-H | CC(=O)OOCC([NH])=O + [H] | 5.094 |

## CC(=O)OOCCC#N

| bond | radicals formed | enthalpy of homolysis (eV) |
| --- | --- | --- |
| O-O | CC([O])=O + N#CCC[O] | 1.620 |
| C-O | CC(=O)O[O] + [CH2]CC#N | 3.351 |
| C-O | C[C]=O + N#CCCO[O] | 3.460 |
| C-H | CC(=O)OOC[CH]C#N + [H] | 4.103 |
| C-H | [CH2]C(=O)OOCCC#N + [H] | 4.381 |
| C-C | [CH2]COOC(C)=O + [C]#N | 5.285 |

## CC(=O)OOCCO

| bond | radicals formed | enthalpy of homolysis (eV) |
| --- | --- | --- |
| O-O | CC([O])=O + [O]CCO | 1.686 |
| C-O | CC(=O)O[O] + [CH2]CO | 3.460 |
| C-O | C[C]=O + [O]OCCO | 3.486 |
| C-H | CC(=O)OOC[CH]O + [H] | 4.071 |
| C-O | [CH2]COOC(C)=O + [OH] | 4.273 |
| C-H | [CH2]C(=O)OOCCO + [H] | 4.288 |
| O-H | CC(=O)OOCC[O] + [H] | 4.739 |

## CC(=O)OOCCl

| bond | radicals formed | enthalpy of homolysis (eV) |
| --- | --- | --- |
| O-O | CC([O])=O + [O]CCl | 1.464 |
| C-O | CC(=O)O[O] + [CH2]Cl | 3.205 |
| C-O | C[C]=O + [O]OCCl | 3.493 |
| C-H | [CH2]C(=O)OOCCl + [H] | 4.306 |

## CC(=O)OOCO

| bond | radicals formed | enthalpy of homolysis (eV) |
| --- | --- | --- |
| O-O | CC([O])=O + [O]CO | 1.566 |
| C-O | C[C]=O + [O]OCO | 3.470 |
| C-O | CC(=O)O[O] + [CH2]O | 3.489 |
| C-H | [CH2]C(=O)OOCO + [H] | 4.293 |
| O-H | CC(=O)OOC[O] + [H] | 4.672 |

## CC(=O)OOCP(C)C

| bond | radicals formed | enthalpy of homolysis (eV) |
| --- | --- | --- |
| O-O | CC([O])=O + CP(C)C[O] | 1.287 |
| C-O | CC(=O)O[O] + [CH2]P(C)C | 3.052 |
| C-P | C[P]COOC(C)=O + [CH3] | 3.280 |
| C-O | C[C]=O + CP(C)CO[O] | 3.394 |
| C-H | [CH2]P(C)COOC(C)=O + [H] | 4.268 |
| C-H | [CH2]C(=O)OOCP(C)C + [H] | 4.285 |